Enthalpies of homolysis of NCC#CCO (calculated, gas phase, 298.15 K, ±0.4 kcal/mol)

bond	radicals formed	enthalpy of homolysis (kcal/mol)
C-N	[NH2] + [CH2]C#CCO	73.7
C-C	[CH2]N + [C]#CCO	116.8
C-C	[C]#CCN + [CH2]O	118.8
C-O	[CH2]C#CCN + [OH]	80.6
N-H	[NH]CC#CCO + [H]	101.3
C-H	N[CH]C#CCO + [H]	81.1
C-H	NCC#C[CH]O + [H]	83.3
O-H	NCC#CC[O] + [H]	106.1